Enthalpies of isomers (calculated, isolated molecules, 298.15 K, ±1.1 kJ/mol)

C13H21N3O2:

isomer: ΔH relative to the lowest isomer listed (kJ/mol)
- C#C[C@H]1CC[C@@H](N(CN)C(N)=O)[C@@H]1OCC1CC1: 0.0
- C#C[C@H]1CC[C@H](N(CN)C(N)=O)[C@@H]1OCC1CC1: 2.9
- C#C[C@H]1CC[C@@H](N(CN)C(N)=O)[C@H]1OCC1CC1: 9.4
- C#C[C@H]1CC[C@H](N(CN)C(N)=O)[C@H]1OCC1CC1: 10.2

C6H8O2S:

- C=C(/C=C/SC)C(=O)O: 0.0
- CS(=O)(=O)C1C=CC=C1: 61.8
- COc1ccc(OC)s1: 97.8
- C#CCSCOC(C)=O: 111.6
- CSCC#COC(C)=O: 152.4
- C#C/C=C\CS(C)(=O)=O: 184.3

C8H13NO3:

- CN(C)CC(=O)/C=C\CC(=O)O: 0.0
- CN(C)CC(=O)/C=C/CC(=O)O: 2.0

C7H12O5S:

- COC(=O)C/C=C\COS(C)(=O)=O: 0.0
- COC(=O)C/C=C/COS(C)(=O)=O: 2.0